Electron affinities of radicals, calculated (isolated molecules, 298.15 K, ±2 kJ/mol)

radical	anion	electron affinity (kJ/mol)
CP(C)(=O)C[NH]	CP(C)(=O)C[NH-]	136.4
CP(C)(=O)[CH]S(C)(=O)=O	CP(C)(=O)[CH-]S(C)(=O)=O	296.7
[CH2]S(=O)(=O)CP(C)(C)=O	[CH2-]S(=O)(=O)CP(C)(C)=O	252.9